# Computed reaction enthalpies from bond strengths (isolated molecules, 298.15 K, bond dissociation enthalpies in kcal/mol, machine-learned potential, ±0.5 kcal/mol)

CC1COC(S)C1 + ClCl → Cl + CC1COC(S)C1Cl
Broken: H-C in CC1COC(S)C1 97.6, Cl-Cl in ClCl 57.8
Formed: H-Cl in Cl 103.0, C-Cl in CC1COC(S)C1Cl 81.2
ΔH = 155.4 - 184.2 = -28.8 kcal/mol

CCC1CC(C(=O)O)CO1 + O → CO + CC1CC(C(=O)O)CO1
Broken: C-C in CCC1CC(C(=O)O)CO1 90.9, O-H in O 118.6
Formed: C-O in CO 91.8, C-H in CC1CC(C(=O)O)CO1 102.9
ΔH = 209.5 - 194.7 = 14.8 kcal/mol